Bond strengths, computed (isolated molecules, 298.15 K, machine-learned potential, ±2 kJ/mol)

**NC(=O)c1nc2ccc(O)cc2[nH]1**

bond: radicals formed, bond dissociation enthalpy (kJ/mol)
O-H: NC(=O)c1nc2ccc([O])cc2[nH]1 + [H], 355
N-H: NC(=O)C1=Nc2ccc(O)cc2[N]1 + [H], 425
C-N: [NH2] + O=[C]c1nc2ccc(O)cc2[nH]1, 444
C-C: N[C]=O + Oc1ccc2n[c][nH]c2c1, 462
C-O: NC(=O)c1nc2cc[c]cc2[nH]1 + [OH], 465
C-H: NC(=O)c1nc2c[c]c(O)cc2[nH]1 + [H], 475
C-H: NC(=O)c1nc2[c]cc(O)cc2[nH]1 + [H], 480
C-H: NC(=O)c1nc2ccc(O)[c]c2[nH]1 + [H], 481
N-H: [NH]C(=O)c1nc2ccc(O)cc2[nH]1 + [H], 486

**COCS(=O)(=O)NCN(C)C**

C-S: [CH2]OC + CN(C)CN[S](=O)=O, 287
N-S: COC[S](=O)=O + CN(C)C[NH], 308
C-N: [CH2]NS(=O)(=O)COC + C[N]C, 322
C-N: C[N]CNS(=O)(=O)COC + [CH3], 337
C-O: [CH3] + CN(C)CNS(=O)(=O)C[O], 346
C-N: COCS([NH])(=O)=O + [CH2]N(C)C, 353
C-O: C[O] + [CH2]S(=O)(=O)NCN(C)C, 358
C-H: COCS(=O)(=O)N[CH]N(C)C + [H], 380
C-H: [CH2]N(C)CNS(=O)(=O)COC + [H], 392
C-H: CO[CH]S(=O)(=O)NCN(C)C + [H], 407
C-H: [CH2]OCS(=O)(=O)NCN(C)C + [H], 409
N-H: COCS(=O)(=O)[N]CN(C)C + [H], 431

**CC(=O)OC1CCN(C=O)CC1**

C-O: CC([O])=O + O=CN1CC[CH]CC1, 378
C-C: [CH3] + O=[C]OC1CCN(C=O)CC1, 394
C-H: CC(=O)OC1C[CH]N(C=O)CC1 + [H], 394
C-H: CC(=O)OC1CCN([C]=O)CC1 + [H], 395
C-N: CC(=O)OC1CC[N]CC1 + [CH]=O, 397
C-H: [CH2]C(=O)OC1CCN(C=O)CC1 + [H], 412
C-H: CC(=O)O[C]1CCN(C=O)CC1 + [H], 416
C-O: C[C]=O + [O]C1CCN(C=O)CC1, 423
C-H: CC(=O)OC1[CH]CN(C=O)CC1 + [H], 424

**CC(=O)c1cccc(S(=O)(=O)NCS(C)(=O)=O)c1**

C-S: [CH2]NS(=O)(=O)c1cccc(C(C)=O)c1 + C[S](=O)=O, 276
C-S: CC(=O)c1cccc(S(=O)(=O)NC[S](=O)=O)c1 + [CH3], 304
N-S: CC(=O)c1cccc([S](=O)=O)c1 + CS(=O)(=O)C[NH], 310
C-S: CC(=O)c1c[c]ccc1 + CS(=O)(=O)CN[S](=O)=O, 360
C-C: [CH3] + CS(=O)(=O)CNS(=O)(=O)c1cccc([C]=O)c1, 361
C-N: CC(=O)c1cccc(S([NH])(=O)=O)c1 + [CH2]S(C)(=O)=O, 382
C-H: CC(=O)c1cccc(S(=O)(=O)N[CH]S(C)(=O)=O)c1 + [H], 387
C-H: [CH2]C(=O)c1cccc(S(=O)(=O)NCS(C)(=O)=O)c1 + [H], 404
C-C: C[C]=O + CS(=O)(=O)CNS(=O)(=O)c1c[c]ccc1, 409
N-H: CC(=O)c1cccc(S(=O)(=O)[N]CS(C)(=O)=O)c1 + [H], 428
C-H: [CH2]S(=O)(=O)CNS(=O)(=O)c1cccc(C(C)=O)c1 + [H], 438
C-H: CC(=O)c1[c]ccc(S(=O)(=O)NCS(C)(=O)=O)c1 + [H], 472
C-H: CC(=O)c1c[c]cc(S(=O)(=O)NCS(C)(=O)=O)c1 + [H], 474
C-H: CC(=O)c1[c]c(S(=O)(=O)NCS(C)(=O)=O)ccc1 + [H], 474
C-H: CC(=O)c1cc[c]c(S(=O)(=O)NCS(C)(=O)=O)c1 + [H], 478

**COc1ccc(C(C)C#N)cc1**

C-O: [CH3] + CC(C#N)c1ccc([O])cc1, 275
C-C: COc1ccc([CH]C#N)cc1 + [CH3], 295
C-H: COc1ccc([C](C)C#N)cc1 + [H], 334
C-C: COc1cc[c]cc1 + C[CH]C#N, 396
C-H: [CH2]Oc1ccc(C(C)C#N)cc1 + [H], 410
C-O: C[O] + CC(C#N)c1cc[c]cc1, 428
C-H: [CH2]C(C#N)c1ccc(OC)cc1 + [H], 433
C-C: C[CH]c1ccc(OC)cc1 + [C]#N, 448
C-H: COc1c[c]c(C(C)C#N)cc1 + [H], 472
C-H: COc1[c]cc(C(C)C#N)cc1 + [H], 473

**C#CC(C)CCN**

C-C: C#C[CH]C + [CH2]CN, 327
C-C: C#C[CH]CCN + [CH3], 328
C-C: C#CC([CH2])C + [CH2]N, 350
C-N: C#CC(C)C[CH2] + [NH2], 359
C-H: C#C[C](C)CCN + [H], 363
C-H: C#CC(C)C[CH]N + [H], 384
N-H: C#CC(C)CC[NH] + [H], 418
C-H: C#CC(C)[CH]CN + [H], 420
C-H: C#CC([CH2])CCN + [H], 429
C-C: [C]#C + C[CH]CCN, 518
C-H: [C]#CC(C)CCN + [H], 556